Isomers (calculated, isolated molecules, 298.15 K, ±0.2 kcal/mol)

C6H7F2NO4

isomer: relative enthalpy (kcal/mol)
CC(=O)O/C=N\OC(=O)CC(F)F: 0.0
CC(=O)O/C=N/OC(=O)CC(F)F: 1.2

C4H8OSSi

CC#CCO[SiH2]S: 0.0
CC#C[SiH2]OCS: 10.9
O=C[C@@H](S)/C=C/[SiH3]: 26.8

C9H18N2

C=C[C@@H](N)C[C@H](C=C)N(C)C: 0.0
C=C[C@@H](N)C[C@@H](C=C)N(C)C: 0.5

C10H12OS

C=C[C@@H](c1ccccc1)[S@](C)=O: 0.0
C=C[C@@H](c1ccccc1)[S@@](C)=O: 0.4

C8H15NO

C1C[C@@H]2CCOCN[C@H]2C1: 0.0
C1C[C@@H]2CCOCN[C@@H]2C1: 0.7

C13H16FNO3S

CC(=O)[C@@H]1CC[C@](F)(S(N)(=O)=O)Cc2ccccc21: 0.0
CC(=O)[C@@H]1CC[C@@](F)(S(N)(=O)=O)Cc2ccccc21: 0.9

C16H31NO3S

CCO[C@@H]1CCCC[C@H](NS(=O)(=O)[C@H]2C[C@@H]2C(C)(C)C)C1: 0.0
CCO[C@@H]1CCCC[C@@H](NS(=O)(=O)[C@@H]2C[C@H]2C(C)(C)C)C1: 0.0
CCO[C@@H]1CCCC[C@H](NS(=O)(=O)[C@@H]2C[C@H]2C(C)(C)C)C1: 0.3
CCO[C@@H]1CCCC[C@H](NS(=O)(=O)[C@@H]2C[C@@H]2C(C)(C)C)C1: 3.8

C9H14N2O2

C=CON[C@@H]1[C@H](O)CCC[C@H]1C#N: 0.0
C=CON[C@H]1[C@H](C#N)CCC[C@@H]1O: 0.1
C=CON[C@@H]1[C@@H](O)CCC[C@@H]1C#N: 1.2
C=CON[C@@H]1[C@H](C#N)CCC[C@@H]1O: 3.1